# Conformers, computed (isolated molecules, atoms numbered as in the SMILES, hydrogens last, ±0.004 eV)

## OB(O)[N@@]1C[C@H]1CF

conformer: shape | energy above the lowest (eV)
1: H9-O1-B2-O3 -179°; O1-B2-O3-H10 0°; O1-B2-N4-C5 53°; C5-C6-C7-F8 25° | 0.000
2: H9-O1-B2-O3 -177°; O1-B2-O3-H10 4°; O1-B2-N4-C5 55°; C5-C6-C7-F8 -89° | 0.014
3: H9-O1-B2-O3 -2°; O1-B2-O3-H10 -1°; O1-B2-N4-C5 -135°; C5-C6-C7-F8 26° | 0.119
4: H9-O1-B2-O3 -2°; O1-B2-O3-H10 4°; O1-B2-N4-C5 48°; C5-C6-C7-F8 -91° | 0.142

## OB(O)[N@@]1C[C@H]1[SiH3]

1: H8-O1-B2-O3 -177°; O1-B2-O3-H9 2°; O1-B2-N4-C5 57° | 0.000
2: H8-O1-B2-O3 -3°; O1-B2-O3-H9 176°; O1-B2-N4-C5 42° | 0.008
3: H8-O1-B2-O3 -2°; O1-B2-O3-H9 2°; O1-B2-N4-C5 50° | 0.125

## O[C@@H]1C[N@@]1C(F)F

1: H8-O1-C2-C3 47°; C3-N4-C5-F6 34° | 0.000
2: H8-O1-C2-C3 57°; C3-N4-C5-F6 36° | 0.021
3: H8-O1-C2-C3 58°; C3-N4-C5-F6 -87° | 0.079
4: H8-O1-C2-C3 -87°; C3-N4-C5-F6 -85° | 0.092
5: H8-O1-C2-C3 -81°; C3-N4-C5-F6 155° | 0.188

## O[C@@H]1C[N@]1C(F)F

1: H8-O1-C2-C3 156°; C3-N4-C5-F6 95° | 0.000
2: H8-O1-C2-C3 26°; C3-N4-C5-F6 -27° | 0.004
3: H8-O1-C2-C3 34°; C3-N4-C5-F6 -151° | 0.040
4: H8-O1-C2-C3 145°; C3-N4-C5-F6 -17° | 0.064

## O[C@@H]1C[N@]1C1CC1

1: H8-O1-C2-C3 153°; C3-N4-C5-C6 -178° | 0.000
2: H8-O1-C2-C3 -81°; C3-N4-C5-C6 177° | 0.069

## O[C@@H]1CN1c1ccco1

1: H10-O1-C2-C3 53°; C3-N4-C5-C6 -145° | 0.000
2: H10-O1-C2-C3 142°; C3-N4-C5-C6 44° | 0.036
3: H10-O1-C2-C3 31°; C3-N4-C5-C6 160° | 0.071
4: H10-O1-C2-C3 54°; C3-N4-C5-C6 31° | 0.076
5: H10-O1-C2-C3 -83°; C3-N4-C5-C6 -149° | 0.101